**Deprotonation enthalpies, computed (isolated molecules, 298.15 K, from a machine-learned potential, ±2 kJ/mol)**

**COC(=O)Cc1ccc(C(F)(F)F)cc1**

ion formed: atom, deprotonation enthalpy (kJ/mol)
COC(=O)[CH-]c1ccc(C(F)(F)F)cc1: C, 1432.9

**CC(C)(C)CC(=O)NCC(F)(F)F**

CC(C)(C)CC(=O)[N-]CC(F)(F)F: N, 1450.2
CC(C)(C)[CH-]C(=O)NCC(F)(F)F: C, 1528.3